Relaxed molecules: calculated positions (bohr); atoms in no particular order

H1: at (1.273, -0.141, 5.394)
O2: at (1.679, -0.775, -3.625)
H3: at (-1.497, 1.336, 4.286)
O4: at (-1.039, -0.214, -0.408)
H5: at (3.133, 3.089, 2.946)
C6: at (-2.781, -1.194, -4.358)
H7: at (-3.956, 0.494, -4.357)
C8: at (-0.199, -0.226, 3.959)
H9: at (-3.873, -2.720, -3.519)
H10: at (4.018, 1.441, -1.976)
C11: at (1.022, 0.012, 1.382)
O12: at (4.511, 2.427, -0.523)
H13: at (2.334, -1.543, 1.054)
H14: at (-2.242, -1.675, -6.274)
H15: at (-3.579, -2.874, 2.738)
C16: at (-0.456, -0.722, -2.815)
C17: at (2.408, 2.526, 1.101)
S18: at (-1.792, -3.202, 4.490)
H19: at (1.037, 3.958, 0.504)

Bonds of each atom but hydrogen, with their lengths:
O2: C16 2.284
O4: C11 2.739, C16 2.528
C6: H7 2.057, H9 2.055, H14 2.048, C16 2.830
C8: H1 2.057, H3 2.057, C11 2.862, S18 3.417
C11: O4 2.739, C8 2.862, H13 2.061, C17 2.884
O12: H10 1.824, C17 2.659
C16: O2 2.284, O4 2.528, C6 2.830
C17: H5 2.061, C11 2.884, O12 2.659, H19 2.070
S18: C8 3.417, H15 2.524

Double bond: O2=C16

SMILES: CC(=O)O[C@@H](CO)CS

Atoms in the order of the SMILES: C6, C16, O2, O4, C11, C17, O12, C8, S18

H1: at (-2.531, 1.674, 3.456)
H2: at (6.325, -0.112, -1.320)
H3: at (3.979, 2.320, -2.210)
H4: at (-0.414, -0.673, 4.539)
C5: at (1.325, 2.261, 2.248)
H6: at (4.352, -0.555, 2.796)
S7: at (-1.630, -4.232, 0.887)
C8: at (3.603, 0.791, 1.443)
O9: at (-5.189, -2.296, -3.409)
H10: at (0.758, 3.549, 0.745)
H11: at (1.771, 3.399, 3.910)
C12: at (-0.894, 0.527, 2.942)
H13: at (-3.052, 0.428, -4.921)
H14: at (-4.918, -3.792, -2.402)
H15: at (-1.332, -2.335, -3.920)
C16: at (-1.651, -1.139, 0.774)
O17: at (-2.300, 0.246, -1.212)
C18: at (4.695, 1.007, -0.815)
C19: at (-2.905, -1.065, -3.531)

Bonds of each atom but hydrogen, with their lengths:
C5: C8 2.828, H10 2.059, H11 2.063, C12 2.900
S7: C16 3.095
C8: C5 2.828, H6 2.050, C18 2.517
O9: H14 1.824, C19 2.597
C12: H1 2.064, H4 2.054, C5 2.900, C16 2.837
C16: S7 3.095, C12 2.837, O17 2.507
O17: C16 2.507, C19 2.732
C18: H2 2.041, H3 2.045, C8 2.517
C19: O9 2.597, H13 2.045, H15 2.059, O17 2.732

Double bonds: S7=C16, C8=C18

SMILES: C=CCCC(=S)OCO

Atoms in the order of the SMILES: C18, C8, C5, C12, C16, S7, O17, C19, O9

H1: at (-0.765, 7.859, 0.864)
O2: at (3.743, -1.948, -1.476)
H3: at (3.688, -3.387, -0.367)
C4: at (1.177, 4.467, -0.886)
H5: at (-1.078, -2.658, -2.249)
H6: at (3.923, 0.658, 1.424)
C7: at (0.139, 6.265, 0.051)
C8: at (-4.027, -2.545, 0.400)
C9: at (-5.722, -3.537, 1.558)
H10: at (-7.256, -4.401, 2.521)
C11: at (2.666, 0.081, -0.113)
C12: at (-1.859, -1.372, -0.842)
H13: at (1.345, 1.597, -3.626)
C14: at (2.406, 2.251, -1.983)
H15: at (-0.498, 0.799, 2.316)
H16: at (-2.467, 0.347, -1.800)
H17: at (4.288, 2.748, -2.650)
C18: at (0.184, -0.726, 1.100)
O19: at (0.830, -2.874, 2.574)
H20: at (-0.711, -3.622, 3.184)

Bonds of each atom but hydrogen, with their lengths:
O2: H3 1.818, C11 2.671
C4: C7 2.278, C14 2.761
C7: H1 2.005, C4 2.278
C8: C9 2.280, C12 2.760
C9: C8 2.280, H10 2.007
C11: O2 2.671, H6 2.068, C14 2.876, C18 2.878
C12: H5 2.060, C8 2.760, H16 2.060, C18 2.892
C14: C4 2.761, C11 2.876, H13 2.062, H17 2.058
C18: C11 2.878, C12 2.892, H15 2.066, O19 2.684
O19: C18 2.684, H20 1.818

Triple bonds: C4#C7, C8#C9

SMILES: C#CC[C@@H](O)[C@@H](O)CC#C

Atoms in the order of the SMILES: C9, C8, C12, C18, O19, C11, O2, C14, C4, C7